Enthalpies of isomers, calculated (gas phase, 298.15 K, machine-learned potential, ±0.2 kcal/mol)

C15H22N4O4S

{"isomer": "CC#C[C@@]1([C@@H](OC)c2nn[nH]n2)C[C@H](S)C[C@@H](O)C[C@@H]1C(=O)OC", "relative_enthalpy_kcal_per_mol": 0.0}
{"isomer": "CC#C[C@@]1([C@@H](OC)c2nn[nH]n2)C[C@@H](S)C[C@@H](O)C[C@@H]1C(=O)OC", "relative_enthalpy_kcal_per_mol": 0.1}
{"isomer": "CC#C[C@@]1([C@@H](OC)c2nn[nH]n2)C[C@@H](S)C[C@@H](O)C[C@H]1C(=O)OC", "relative_enthalpy_kcal_per_mol": 0.4}
{"isomer": "CC#C[C@@]1([C@@H](OC)c2nn[nH]n2)C[C@@H](S)C[C@H](O)C[C@@H]1C(=O)OC", "relative_enthalpy_kcal_per_mol": 0.7}

C8H15NO

{"isomer": "C=C(C)C/C(=N\\CC)OC", "relative_enthalpy_kcal_per_mol": 0.0}
{"isomer": "C=C(C)C/C(=N/CC)OC", "relative_enthalpy_kcal_per_mol": 4.6}

C9H18N2O4S

{"isomer": "CCO[C@@H]1CCO[C@H](S)N1[C@@](C)(O)C(N)=O", "relative_enthalpy_kcal_per_mol": 0.0}
{"isomer": "CCO[C@@H]1CCO[C@@H](S)N1[C@@](C)(O)C(N)=O", "relative_enthalpy_kcal_per_mol": 0.9}
{"isomer": "CCO[C@@H]1CCO[C@@H](S)N1[C@](C)(O)C(N)=O", "relative_enthalpy_kcal_per_mol": 2.0}

C9H14O3S

{"isomer": "CS(=O)(=O)CC(=O)/C=C/CC1CC1", "relative_enthalpy_kcal_per_mol": 0.0}
{"isomer": "CS(=O)(=O)CC(=O)/C=C\\CC1CC1", "relative_enthalpy_kcal_per_mol": 2.5}